Calculated positions (Å), relaxed molecules. Atoms in the order of the SMILES, hydrogens last

# C[S@@](=O)[C@@H]1C(=O)N[C@H]1c1ccncc1

24
C[S@@](=O)[C@@H]1C(=O)N[C@H]1c1ccncc1
C -3.341 -0.920 -1.554
S -1.729 -0.266 -1.996
O -1.919 1.128 -2.456
C -1.102 -0.145 -0.304
C -1.832 0.886 0.583
O -2.950 1.016 0.998
N -0.690 1.628 0.704
C 0.120 0.814 -0.205
C 1.377 0.229 0.363
C 2.399 -0.182 -0.486
C 3.531 -0.774 0.060
N 3.707 -0.972 1.369
C 2.723 -0.566 2.175
C 1.550 0.032 1.728
H -3.894 -1.015 -2.485
H -3.831 -0.228 -0.873
H -3.210 -1.900 -1.096
H -0.964 -1.139 0.120
H -0.584 2.591 0.982
H 0.310 1.314 -1.156
H 2.320 -0.043 -1.557
H 4.337 -1.103 -0.582
H 2.881 -0.726 3.233
H 0.791 0.342 2.433

# CO/C=C\[C@@H]1C[C@H]1COC

24
CO/C=C\[C@@H]1C[C@H]1COC
C 1.928 0.181 3.097
O 1.205 -0.363 2.009
C 1.950 -0.518 0.878
C 1.390 -0.800 -0.299
C -0.059 -0.928 -0.516
C -0.587 -1.821 -1.610
C -0.678 -0.332 -1.758
C -2.025 0.328 -1.671
O -1.960 1.714 -1.408
C -1.435 2.011 -0.132
H 1.250 0.205 3.944
H 2.265 1.195 2.874
H 2.791 -0.440 3.342
H 3.021 -0.422 1.001
H 2.053 -0.931 -1.144
H -0.662 -0.870 0.379
H 0.134 -2.346 -2.217
H -1.500 -2.364 -1.411
H 0.009 0.129 -2.456
H -2.622 -0.176 -0.897
H -2.555 0.239 -2.619
H -0.381 1.738 -0.050
H -1.541 3.083 0.010
H -1.991 1.488 0.653

# CP(C)[C@@H]1C(=O)OC[C@H]1O

21
CP(C)[C@@H]1C(=O)OC[C@H]1O
C -0.735 -1.682 1.941
P 0.510 -0.471 1.360
C 1.562 -1.558 0.323
C -0.461 0.424 0.064
C -0.891 -0.334 -1.176
O -1.277 -1.464 -1.268
O -0.770 0.471 -2.264
C -0.391 1.796 -1.864
C 0.285 1.625 -0.513
O 0.158 2.814 0.226
H -1.153 -2.256 1.117
H -0.256 -2.354 2.653
H -1.535 -1.159 2.464
H 0.973 -2.172 -0.358
H 2.134 -2.206 0.987
H 2.275 -0.961 -0.245
H -1.370 0.797 0.546
H -1.281 2.415 -1.752
H 0.252 2.206 -2.635
H 1.341 1.373 -0.661
H 0.631 2.698 1.055

# N#CC/C=C(\O)CCC#N

18
N#CC/C=C(\O)CCC#N
N 0.296 1.954 3.156
C -0.544 1.466 2.528
C -1.557 0.836 1.684
C -1.086 0.472 0.302
C 0.148 0.496 -0.218
O 1.305 0.885 0.376
C 0.428 0.013 -1.606
C 1.282 -1.263 -1.593
C 0.562 -2.377 -0.974
N -0.041 -3.233 -0.485
H -1.912 -0.056 2.204
H -2.403 1.522 1.623
H -1.866 0.101 -0.346
H 1.160 1.212 1.271
H -0.506 -0.169 -2.131
H 0.983 0.783 -2.142
H 1.550 -1.550 -2.609
H 2.202 -1.090 -1.038

# O=C(O)CC=C=CB(O)O

17
O=C(O)CC=C=CB(O)O
O 2.395 1.110 2.483
C 1.497 0.872 1.723
O 1.565 1.186 0.404
C 0.179 0.229 2.082
C -0.105 -0.974 1.221
C -0.935 -0.937 0.211
C -1.649 -0.826 -0.881
B -0.952 -0.318 -2.188
O -1.612 -0.468 -3.367
O 0.276 0.268 -2.182
H 2.423 1.611 0.271
H -0.600 0.977 1.934
H 0.226 -0.027 3.136
H 0.448 -1.884 1.423
H -2.699 -1.094 -0.871
H -1.102 -0.120 -4.102
H 0.641 0.391 -1.300

# C=C(C)[C@@H](CN)C[Si](C)(C)C

32
C=C(C)[C@@H](CN)C[Si](C)(C)C
C 1.405 -2.013 0.713
C 1.420 -0.695 0.489
C 2.461 -0.071 -0.397
C 0.415 0.220 1.146
C 1.095 1.116 2.195
N 1.793 0.435 3.275
C -0.361 1.084 0.141
Si -1.433 0.184 -1.119
C -0.425 -0.582 -2.493
C -2.412 -1.150 -0.248
C -2.601 1.441 -1.863
H 0.658 -2.464 1.354
H 2.135 -2.670 0.259
H 3.036 0.685 0.141
H 3.151 -0.824 -0.769
H 2.003 0.425 -1.254
H -0.299 -0.416 1.682
H 0.331 1.759 2.638
H 1.802 1.781 1.694
H 2.455 -0.229 2.894
H 1.137 -0.109 3.822
H -1.034 1.738 0.708
H 0.326 1.759 -0.381
H 0.151 0.172 -3.035
H 0.270 -1.332 -2.113
H -1.084 -1.071 -3.213
H -2.995 -0.740 0.579
H -3.107 -1.631 -0.938
H -1.754 -1.922 0.153
H -2.049 2.242 -2.357
H -3.254 0.982 -2.606
H -3.233 1.897 -1.098

# C=C[C@@H](S/C=C\Cl)[S@@](C)=O

19
C=C[C@@H](S/C=C\Cl)[S@@](C)=O
C -0.757 -1.398 -2.192
C -1.334 -0.894 -1.103
C -0.637 -0.524 0.162
S 1.155 -0.669 0.072
C 1.522 -0.572 1.775
C 2.765 -0.498 2.250
Cl 4.138 -0.469 1.215
S -1.125 1.179 0.697
C -0.650 2.060 -0.791
O -2.607 1.176 0.740
H 0.303 -1.612 -2.239
H -1.347 -1.627 -3.068
H -2.399 -0.695 -1.084
H -1.010 -1.135 0.988
H 0.693 -0.588 2.470
H 2.988 -0.456 3.303
H -1.250 1.699 -1.623
H 0.413 1.918 -0.975
H -0.862 3.108 -0.595

# CC(=O)C[C@@H]1COC(=O)[C@H]1B(O)O

24
CC(=O)C[C@@H]1COC(=O)[C@H]1B(O)O
C 3.135 -1.815 0.389
C 2.317 -0.579 0.130
O 2.825 0.469 -0.206
C 0.821 -0.711 0.310
C 0.051 0.537 -0.066
C 0.336 1.749 0.819
O -0.863 2.553 0.778
C -1.909 1.806 0.394
O -3.025 2.255 0.309
C -1.465 0.397 0.089
B -2.289 -0.274 -1.088
O -1.714 -1.327 -1.735
O -3.519 0.158 -1.436
H 2.859 -2.593 -0.325
H 4.192 -1.589 0.294
H 2.925 -2.205 1.385
H 0.630 -0.979 1.354
H 0.473 -1.559 -0.285
H 0.289 0.799 -1.099
H 1.156 2.363 0.470
H 0.510 1.455 1.856
H -1.683 -0.177 1.001
H -2.288 -1.671 -2.425
H -3.761 0.938 -0.912